A relaxed molecule, calculated positions (Å). Atoms in the order of the SMILES, hydrogens last

## N#Cc1ccc(CCCB(O)O)cc1

atom x y z
N1 2.638 5.038 0.690
C2 1.995 4.079 0.785
C3 1.199 2.891 0.901
C4 -0.085 2.857 0.358
C5 -0.848 1.702 0.475
C6 -0.355 0.575 1.130
C7 -1.163 -0.689 1.227
C8 -0.644 -1.794 0.301
C9 -0.728 -1.433 -1.179
B10 -0.237 -2.565 -2.157
O11 -0.126 -2.392 -3.511
O12 0.091 -3.787 -1.657
C13 0.933 0.628 1.669
C14 1.708 1.771 1.561
H15 -0.476 3.727 -0.149
H16 -1.845 1.679 0.055
H17 -2.205 -0.472 0.984
H18 -1.142 -1.048 2.258
H19 0.390 -2.024 0.562
H20 -1.212 -2.705 0.487
H21 -1.764 -1.183 -1.436
H22 -0.159 -0.518 -1.376
H23 -0.362 -1.511 -3.802
H24 0.369 -4.390 -2.349
H25 1.329 -0.238 2.185
H26 2.701 1.806 1.984

Bonds of each atom but hydrogen, with their lengths:
N1: C2 1.159
C2: N1 1.159, C3 1.435
C3: C2 1.435, C4 1.395, C14 1.396
C4: C3 1.395, C5 1.389, H15 1.080
C5: C4 1.389, C6 1.394, H16 1.082
C6: C5 1.394, C7 1.503, C13 1.397
C7: C6 1.503, C8 1.532, H17 1.092, H18 1.092
C8: C7 1.532, C9 1.526, H19 1.091, H20 1.090
C9: C8 1.526, B10 1.574, H21 1.096, H22 1.095
B10: C9 1.574, O11 1.370, O12 1.360
O11: B10 1.370, H23 0.957
O12: B10 1.360, H24 0.959
C13: C6 1.397, C14 1.385, H25 1.083
C14: C3 1.396, C13 1.385, H26 1.080

Triple bond: N1#C2
Aromatic bonds: C3:C4, C3:C14, C4:C5, C5:C6, C6:C13, C13:C14

Angles: N1–C2–C3 180°, C2–C3–C4 120°, C2–C3–C14 120°, C4–C3–C14 120°, C3–C4–C5 120°, C4–C5–C6 121°, C5–C6–C7 121°, C5–C6–C13 118°, C7–C6–C13 120°, C6–C7–C8 113°, C7–C8–C9 113°, C8–C9–B10 115°, C9–B10–O11 123°, C9–B10–O12 120°, O11–B10–O12 117°, C6–C13–C14 121°, C3–C14–C13 120°